Calculated forces (eV/Å, ±0.009) and positions (Å), a distorted molecule. Atoms in the order of the SMILES, hydrogens last

C=CO[C@@H](/C=C/Br)[C@H]1CO1

Energy above the relaxed shape: 0.35 eV

Forces:
C1 0.13 -1.48 2.35
C2 -0.02 2.01 -1.59
O3 0.10 -0.41 -0.69
C4 -0.65 -0.66 2.55
C5 1.51 2.71 -2.10
C6 -1.62 -3.27 2.34
Br7 -0.42 0.24 -0.27
C8 0.54 0.34 -0.36
C9 -1.23 -0.42 -0.51
O10 0.22 0.18 -0.22
H11 0.08 -0.02 -0.18
H12 -0.31 1.05 -1.19
H13 0.11 -0.61 0.54
H14 0.77 -0.23 -0.85
H15 0.17 -0.46 0.32
H16 0.04 1.02 -0.90
H17 -0.02 -0.23 0.23
H18 0.29 0.45 0.66
H19 0.31 -0.20 -0.13

Positions:
C1 0.56 -2.40 -0.72
C2 0.51 -2.00 0.57
O3 0.28 -0.69 0.98
C4 0.13 0.31 -0.06
C5 -1.25 0.33 -0.60
C6 -2.26 -0.37 -0.23
Br7 -3.96 -0.31 -0.97
C8 0.42 1.61 0.65
C9 1.77 2.20 0.56
O10 0.66 2.68 -0.24
H11 0.76 -3.45 -0.86
H12 0.28 -1.84 -1.54
H13 0.72 -2.60 1.41
H14 0.85 0.17 -0.83
H15 -1.41 1.12 -1.36
H16 -2.19 -1.18 0.54
H17 -0.23 1.88 1.47
H18 2.10 2.89 1.29
H19 2.51 1.68 -0.01